Bonds broken and formed, calculated (gas phase, 298.15 K, bond dissociation enthalpies in kJ/mol, from a machine-learned potential, ±2 kJ/mol)

C#Cc1cc(Br)n[nH]1 + CCl → CBr + C#Cc1cc(Cl)n[nH]1
Broken: Br-C in C#Cc1cc(Br)n[nH]1 354, C-Cl in CCl 350
Formed: Br-C in CBr 294, C-Cl in C#Cc1cc(Cl)n[nH]1 416
ΔH = 704 - 710 = -6 kJ/mol

C#Cc1cc(C(=O)OC)n[nH]1 + O → C#CO + COC(=O)c1cc[nH]n1
Broken: C-C in C#Cc1cc(C(=O)OC)n[nH]1 612, O-H in O 496
Formed: C-O in C#CO 512, C-H in COC(=O)c1cc[nH]n1 502
ΔH = 1108 - 1014 = 94 kJ/mol

C#Cc1cc(C(C)=O)n[nH]1 + S → C#Cc1cc(S)n[nH]1 + CC=O
Broken: C-C in C#Cc1cc(C(C)=O)n[nH]1 435, S-H in S 380
Formed: C-S in C#Cc1cc(S)n[nH]1 385, C-H in CC=O 373
ΔH = 815 - 758 = 57 kJ/mol